Molecules relaxed and distorted, calculated positions (Å). Atoms in the order of the SMILES, hydrogens last

**CC(=O)N[C@H]1C[C@H]1c1ccc([N+](=O)[O-])cc1**

0.418 eV higher:
atom,x (Å),y (Å),z (Å)
C1,-3.247,1.090,-0.115
C2,-1.887,1.692,-0.425
O3,-1.585,1.884,-1.575
N4,-1.055,1.835,0.597
C5,0.249,2.385,0.346
C6,1.287,2.127,1.416
C7,1.437,1.469,0.052
C8,1.181,0.046,-0.129
C9,1.629,-0.882,0.856
C10,1.448,-2.232,0.709
C11,0.792,-2.687,-0.488
N12,0.549,-4.129,-0.662
O13,0.996,-4.902,0.217
O14,-0.060,-4.499,-1.650
C15,0.365,-1.816,-1.430
C16,0.584,-0.436,-1.243
H17,-3.401,1.094,0.940
H18,-3.314,0.088,-0.459
H19,-4.000,1.715,-0.611
H20,-1.368,1.725,1.538
H21,0.269,3.390,-0.117
H22,1.984,2.952,1.652
H23,1.027,1.467,2.265
H24,2.129,1.948,-0.600
H25,2.138,-0.529,1.752
H26,1.729,-2.956,1.420
H27,-0.123,-2.191,-2.334
H28,0.226,0.276,-2.018

Relaxed:
atom,x (Å),y (Å),z (Å)
C1,-3.252,1.103,-0.096
C2,-1.895,1.657,-0.448
O3,-1.569,1.909,-1.594
N4,-1.037,1.837,0.595
C5,0.253,2.404,0.383
C6,1.305,2.144,1.415
C7,1.417,1.496,0.062
C8,1.198,0.033,-0.102
C9,1.635,-0.879,0.858
C10,1.440,-2.244,0.687
C11,0.796,-2.678,-0.459
N12,0.579,-4.118,-0.647
O13,1.019,-4.874,0.208
O14,-0.031,-4.475,-1.644
C15,0.352,-1.799,-1.437
C16,0.561,-0.441,-1.252
H17,-3.442,1.087,0.975
H18,-3.316,0.087,-0.481
H19,-4.011,1.698,-0.593
H20,-1.375,1.718,1.532
H21,0.245,3.363,-0.115
H22,1.980,2.946,1.671
H23,1.024,1.502,2.239
H24,2.140,1.926,-0.619
H25,2.141,-0.523,1.744
H26,1.777,-2.963,1.417
H27,-0.145,-2.182,-2.314
H28,0.206,0.267,-1.988

**C#C[C@H]1CC[C@H]1[S@](C)=O**

0.871 eV higher:
atom,x (Å),y (Å),z (Å)
C1,-0.708,0.789,2.998
C2,-0.009,0.805,2.032
C3,0.751,0.949,0.844
C4,1.908,-0.194,0.794
C5,0.996,-0.996,-0.099
C6,0.208,0.366,-0.475
S7,-1.545,0.313,-0.585
C8,-1.648,-0.668,-2.077
O9,-1.969,1.628,-0.946
H10,-1.400,0.679,3.857
H11,1.164,2.039,0.634
H12,2.703,0.148,0.243
H13,2.180,-0.667,1.768
H14,0.330,-1.655,0.402
H15,1.347,-1.568,-0.916
H16,0.587,0.809,-1.370
H17,-1.284,-1.751,-1.818
H18,-1.130,-0.126,-2.867
H19,-2.687,-0.741,-2.361

Relaxed:
atom,x (Å),y (Å),z (Å)
C1,-0.715,0.753,2.988
C2,-0.016,0.851,2.011
C3,0.830,0.941,0.830
C4,1.895,-0.193,0.766
C5,0.933,-1.010,-0.121
C6,0.202,0.306,-0.446
S7,-1.591,0.297,-0.571
C8,-1.632,-0.694,-2.072
O9,-1.995,1.670,-0.955
H10,-1.340,0.683,3.844
H11,1.193,1.958,0.707
H12,2.770,0.137,0.210
H13,2.199,-0.624,1.715
H14,0.304,-1.667,0.480
H15,1.350,-1.568,-0.957
H16,0.580,0.799,-1.343
H17,-1.210,-1.678,-1.875
H18,-1.079,-0.174,-2.853
H19,-2.677,-0.788,-2.356

**C#C/C=C\[C@H]1C[C@H]1N**

Relaxed:
atom,x (Å),y (Å),z (Å)
C1,-1.653,3.146,0.903
C2,-1.006,2.559,0.068
C3,-0.240,1.890,-0.932
C4,0.092,0.590,-0.877
C5,-0.283,-0.318,0.211
C6,-0.621,-1.761,-0.113
C7,0.648,-1.446,0.605
N8,1.866,-1.593,-0.143
H9,-2.222,3.662,1.635
H10,0.078,2.485,-1.777
H11,0.682,0.172,-1.682
H12,-0.840,0.133,1.018
H13,-0.522,-2.056,-1.147
H14,-1.430,-2.218,0.434
H15,0.666,-1.664,1.667
H16,2.178,-2.554,-0.129
H17,2.603,-1.028,0.256

8.764 eV higher:
atom,x (Å),y (Å),z (Å)
C1,-1.566,3.298,0.906
C2,-0.893,2.698,-0.028
C3,-0.424,1.837,-0.836
C4,0.014,0.448,-0.975
C5,-0.121,-0.398,0.292
C6,-0.785,-1.754,-0.150
C7,0.889,-1.419,0.664
N8,1.669,-1.771,-0.287
H9,-2.007,3.749,1.534
H10,0.164,2.461,-1.890
H11,0.873,0.191,-1.631
H12,-0.956,0.327,1.006
H13,-0.521,-2.058,-1.121
H14,-1.417,-2.103,0.485
H15,0.723,-1.591,1.740
H16,2.006,-2.858,-0.091
H17,2.657,-0.994,0.319

**N/C=C\Cc1ccccc1**

Relaxed:
atom,x (Å),y (Å),z (Å)
N1,0.478,-0.241,-2.474
C2,-0.150,-1.449,-2.189
C3,-0.073,-2.101,-1.021
C4,0.695,-1.578,0.163
C5,0.235,-0.227,0.671
C6,1.160,0.772,0.970
C7,0.746,2.013,1.448
C8,-0.605,2.269,1.635
C9,-1.539,1.280,1.335
C10,-1.122,0.045,0.855
H11,0.064,0.277,-3.229
H12,0.651,0.348,-1.673
H13,-0.684,-1.888,-3.021
H14,-0.557,-3.063,-0.950
H15,0.625,-2.298,0.980
H16,1.757,-1.502,-0.087
H17,2.215,0.577,0.823
H18,1.480,2.774,1.672
H19,-0.932,3.231,2.005
H20,-2.594,1.474,1.475
H21,-1.851,-0.715,0.608

2.587 eV higher:
atom,x (Å),y (Å),z (Å)
N1,0.478,-0.241,-2.474
C2,-0.150,-1.449,-2.189
C3,0.072,-1.812,-1.043
C4,0.695,-1.578,0.163
C5,0.235,-0.227,0.671
C6,1.160,0.772,0.970
C7,0.746,2.013,1.448
C8,-0.605,2.269,1.635
C9,-1.539,1.280,1.335
C10,-1.122,0.045,0.855
H11,0.064,0.277,-3.229
H12,0.651,0.348,-1.673
H13,-0.684,-1.888,-3.021
H14,-0.557,-3.063,-0.950
H15,0.625,-2.298,0.980
H16,1.757,-1.502,-0.087
H17,2.215,0.577,0.823
H18,1.480,2.774,1.672
H19,-0.932,3.231,2.005
H20,-2.594,1.474,1.475
H21,-1.851,-0.715,0.608

**FC(F)c1ccc(-c2ccncc2)o1**

2.998 eV higher:
atom,x (Å),y (Å),z (Å)
F1,-2.263,3.220,1.251
C2,-1.193,2.816,1.985
F3,-0.577,3.925,2.455
C4,-0.234,2.058,1.143
C5,1.009,2.337,0.683
C6,1.404,1.197,-0.079
C7,0.369,0.310,-0.020
C8,0.165,-1.016,-0.577
C9,-1.048,-1.689,-0.441
C10,-0.894,-2.797,-1.021
N11,-0.201,-3.588,-1.652
C12,0.958,-2.932,-1.777
C13,1.190,-1.665,-1.268
O14,-0.643,0.831,0.733
H15,-1.574,2.240,2.827
H16,1.566,3.238,0.867
H17,2.332,1.057,-0.603
H18,-1.877,-1.233,0.080
H19,-2.108,-3.495,-0.897
H20,1.742,-3.452,-2.312
H21,2.155,-1.199,-1.403

Relaxed:
atom,x (Å),y (Å),z (Å)
F1,-2.263,3.220,1.251
C2,-1.193,2.816,1.985
F3,-0.577,3.925,2.455
C4,-0.234,2.058,1.143
C5,1.009,2.337,0.683
C6,1.404,1.197,-0.079
C7,0.369,0.310,-0.020
C8,0.165,-1.016,-0.577
C9,-1.048,-1.689,-0.441
C10,-1.174,-2.957,-0.992
N11,-0.201,-3.588,-1.652
C12,0.958,-2.932,-1.777
C13,1.190,-1.665,-1.268
O14,-0.643,0.831,0.733
H15,-1.574,2.240,2.827
H16,1.566,3.238,0.867
H17,2.332,1.057,-0.603
H18,-1.877,-1.233,0.080
H19,-2.108,-3.495,-0.897
H20,1.742,-3.452,-2.312
H21,2.155,-1.199,-1.403

**C=C[C@H](S/C=C/C(=O)O)c1ccc(C#N)cc1**

0.562 eV higher:
atom,x (Å),y (Å),z (Å)
C1,2.217,-1.784,-0.168
C2,1.128,-1.090,-0.648
C3,0.459,-0.038,0.144
S4,-1.281,-0.488,0.482
C5,-0.993,-1.988,1.390
C6,-1.961,-2.739,1.968
C7,-1.625,-3.969,2.711
O8,-0.475,-4.348,2.825
O9,-2.698,-4.530,3.189
C10,0.352,1.297,-0.581
C11,-0.286,1.404,-1.779
C12,-0.367,2.621,-2.469
C13,0.287,3.731,-1.954
C14,0.196,5.007,-2.616
N15,0.200,6.041,-3.181
C16,0.949,3.662,-0.672
C17,0.991,2.397,-0.050
H18,2.695,-2.539,-0.759
H19,2.579,-1.548,0.783
H20,0.775,-1.247,-1.667
H21,0.968,0.121,1.074
H22,0.006,-2.336,1.451
H23,-3.018,-2.442,1.938
H24,-2.339,-5.370,3.644
H25,-0.774,0.524,-2.203
H26,-0.899,2.702,-3.429
H27,1.411,4.498,-0.278
H28,1.463,2.360,0.903

Relaxed:
atom,x (Å),y (Å),z (Å)
C1,2.203,-1.755,-0.172
C2,1.164,-1.070,-0.649
C3,0.448,-0.021,0.140
S4,-1.281,-0.524,0.501
C5,-1.003,-1.981,1.392
C6,-1.972,-2.704,1.969
C7,-1.600,-3.930,2.688
O8,-0.479,-4.355,2.836
O9,-2.685,-4.556,3.191
C10,0.368,1.299,-0.586
C11,-0.298,1.402,-1.809
C12,-0.351,2.611,-2.482
C13,0.268,3.736,-1.935
C14,0.216,4.991,-2.629
N15,0.175,6.003,-3.190
C16,0.933,3.644,-0.712
C17,0.977,2.428,-0.045
H18,2.698,-2.507,-0.767
H19,2.585,-1.576,0.824
H20,0.788,-1.264,-1.646
H21,0.950,0.128,1.095
H22,0.023,-2.325,1.469
H23,-3.017,-2.434,1.928
H24,-2.354,-5.342,3.643
H25,-0.786,0.534,-2.232
H26,-0.867,2.693,-3.428
H27,1.407,4.519,-0.293
H28,1.491,2.356,0.903